# Geometry, calculated (isolated molecules, Å, at the energy minimum)

20
C8H8O4
O 1.376 -0.793 2.466
H 1.442 -0.800 4.480
C -1.079 1.296 -3.936
H -2.833 0.104 -1.500
C 0.600 -0.358 -1.126
C -1.430 0.953 -2.836
C -0.891 -0.549 -0.932
H 1.304 0.830 3.759
H 0.832 0.693 -1.295
H 0.926 -0.928 -1.996
O -1.317 -1.497 -0.316
H -1.788 1.347 -0.806
C 0.969 -0.203 3.710
O 0.144 0.754 1.392
C 1.342 -0.861 0.087
C 0.876 -0.206 1.396
C -1.822 0.506 -1.504
H -0.113 -0.237 3.801
O 2.241 -1.657 0.063
H -0.781 1.605 -4.907
SMILES: C#CCC(=O)CC(=O)C(=O)OC

19
C8H8O3
O 0.320 1.245 -1.557
H 3.625 -1.377 -0.864
H -2.115 -0.463 -0.843
O 2.821 -0.776 1.006
C 0.423 -1.193 0.479
H -3.859 2.520 1.584
H 1.045 0.839 0.869
H 2.443 0.041 -0.919
C 2.793 -0.852 -0.415
C 0.140 0.293 0.621
C 1.850 -1.628 0.405
H -2.128 0.930 -1.950
H 2.003 -2.691 0.539
C -3.300 1.970 0.868
O -0.468 -2.007 0.376
C -0.406 0.787 -0.707
H -0.607 0.413 1.403
C -1.898 0.605 -0.938
C -2.684 1.346 0.043
SMILES: C#CCC(=O)CC(=O)[C@H]1CO1